Calculated reaction enthalpies from bond strengths (isolated molecules, 298.15 K, bond dissociation enthalpies in kJ/mol, from a machine-learned potential, ±3 kJ/mol)

C#Cc1cc(-c2ccc(F)cc2)n[nH]1 + chloromethane (CCl) -> Cc1cc(-c2ccc(F)cc2)n[nH]1 + chloroacetylene (C#CCl); broken C-C in C#Cc1cc(-c2ccc(F)cc2)n[nH]1 612.4, C-Cl in chloromethane (CCl) 349.7; formed C-C in Cc1cc(-c2ccc(F)cc2)n[nH]1 466.4, C-Cl in chloroacetylene (C#CCl) 458.6; ΔH 962.1 - 925.0 = 37.1 kJ/mol